**Bonds broken and formed, computed (isolated molecules, 298.15 K, bond dissociation enthalpies in kJ/mol, machine-learned potential, ±3 kJ/mol)**

COC(=O)CNC(=O)c1cccc(C(C)C)c1 + water (O) -> COC(=O)CNO + CC(C)c1cccc(C=O)c1; broken N-C in COC(=O)CNC(=O)c1cccc(C(C)C)c1 405, O-H in water (O) 496; formed N-O in COC(=O)CNO 262, C-H in CC(C)c1cccc(C=O)c1 380; ΔH 901 - 642 = 259 kJ/mol